Calculated interaction energies of Br[C@@H]1CSCS1 and bromomethane (CBr), S···Br (isolated molecules, molecules kept rigid in the shapes that they have in contact, zero with the same shapes far apart, from a machine-learned potential, ±0.1 kcal/mol)

distance (Å)  energy (kcal/mol)
3.77          -3.4
3.97          -4.6
4.17          -4.9
4.37          -4.7
4.57          -4.2
4.87          -3.5
5.17          -2.7
5.67          -1.7
6.17          -1.1
7.17          -0.5
8.17          -0.2
10.17         -0.1